Computed conformers of C#C[C@@]1(C#Cc2ncccc2P(C)C)CCCC[C@@H]1N (gas phase, atoms numbered as in the SMILES, hydrogens last, ±0.4 kJ/mol)

| conformer | shape | energy above the lowest (kJ/mol) |
| --- | --- | --- |
| 1 | C10-C11-P12-C13 -4°; C18-C19-N20-H40 179°; C2 on C3 equatorial; C4 on C3 axial; N20 on C19 equatorial | 0.0 |
| 2 | C10-C11-P12-C13 -127°; C18-C19-N20-H40 -179°; C2 on C3 equatorial; C4 on C3 axial; N20 on C19 equatorial | 3.6 |
| 3 | C10-C11-P12-C13 107°; C18-C19-N20-H40 59°; C2 on C3 equatorial; C4 on C3 axial; N20 on C19 equatorial | 9.3 |
| 4 | C10-C11-P12-C13 109°; C18-C19-N20-H40 58°; C2 on C3 equatorial; C4 on C3 axial; N20 on C19 equatorial | 10.1 |
| 5 | C10-C11-P12-C13 51°; C18-C19-N20-H40 178°; C2 on C3 axial; C4 on C3 equatorial; N20 on C19 axial | 19.1 |